# Proton affinities, calculated (isolated molecules, 298.15 K, from a machine-learned potential, ±2 kJ/mol)

## CC(C)CN(C)[N+](=O)[O-]

ion formed: atom, proton affinity (kJ/mol)
CC(C)C[NH+](C)[N+](=O)[O-]: N, 835.9

## CN(CBr)[N+](=O)[O-]

C[NH+](CBr)[N+](=O)[O-]: N, 777.2

## CN(CC(=O)O)[N+](=O)[O-]

C[NH+](CC(=O)O)[N+](=O)[O-]: N, 809.9